Bonds broken and formed, computed (gas phase, 298.15 K, bond dissociation enthalpies in kJ/mol, from a machine-learned potential, ±2 kJ/mol):

Nc1ccc(-c2ccon2)cc1 + Br (hydrogen bromide) → NBr + c1ccc(-c2ccon2)cc1: ΔH 113 kJ/mol
  broken: N-C in Nc1ccc(-c2ccon2)cc1 439, Br-H in Br (hydrogen bromide) 365
  formed: N-Br in NBr 218, C-H in c1ccc(-c2ccon2)cc1 473

Nc1ccno1 + ClCl (chlorine) → Nc1oncc1Cl + Cl (hydrogen chloride): ΔH -106 kJ/mol
  broken: C-H in Nc1ccno1 510, Cl-Cl in ClCl (chlorine) 242
  formed: C-Cl in Nc1oncc1Cl 427, H-Cl in Cl (hydrogen chloride) 431